Conformers of Cc1cccc(CN[C@H]2CCCCC[C@H](C(N)=O)C2)c1CCO (computed, gas phase, atoms numbered as in the SMILES, hydrogens last, ±0.1 kcal/mol)

conformer: shape | relative energy (kcal/mol)
1: C5-C6-C7-N8 -42°; C6-C7-N8-C9 -65°; C7-N8-C9-C10 146°; C14-C15-C16-N17 164°; C15-C16-N17-H45 173° | 0.00
2: C5-C6-C7-N8 -109°; C6-C7-N8-C9 -178°; C7-N8-C9-C10 -58°; C14-C15-C16-N17 149°; C15-C16-N17-H45 -9° | 1.60
3: C5-C6-C7-N8 -98°; C6-C7-N8-C9 60°; C7-N8-C9-C10 69°; C14-C15-C16-N17 75°; C15-C16-N17-H45 173° | 1.65
4: C5-C6-C7-N8 14°; C6-C7-N8-C9 172°; C7-N8-C9-C10 67°; C14-C15-C16-N17 -12°; C15-C16-N17-H45 0° | 2.90
5: C5-C6-C7-N8 46°; C6-C7-N8-C9 65°; C7-N8-C9-C10 56°; C14-C15-C16-N17 -64°; C15-C16-N17-H45 -172° | 3.24